Calculated forces (eV/Å, ±0.009) and positions (Å), a distorted molecule. Atoms in the order of the SMILES, hydrogens last

S/C=C/OCc1ccccc1:

Energy above the relaxed shape: 3.81 eV

atom Fx Fy Fz x y z
S1 0.00 -0.01 0.00 2.32 2.74 -1.83
C2 -0.01 0.02 -0.01 0.93 1.97 -1.08
C3 -0.07 0.07 -0.02 0.40 2.52 0.02
O4 -0.07 2.49 0.17 -0.73 2.15 0.66
C5 -1.80 4.76 0.74 -1.48 1.08 0.09
C6 -2.64 -9.55 -10.65 -0.78 0.03 0.56
C7 3.27 1.25 6.59 -0.09 -0.55 1.41
C8 0.15 -2.08 -1.05 0.47 -1.81 1.59
C9 0.79 0.57 1.79 0.29 -2.80 0.63
C10 -1.19 1.86 -0.94 -0.45 -2.52 -0.51
C11 0.68 1.06 2.15 -1.00 -1.25 -0.69
H12 0.00 0.01 0.00 3.20 1.74 -1.65
H13 -0.01 -0.04 -0.01 0.50 1.11 -1.58
H14 0.02 -0.01 0.02 0.87 3.36 0.50
H15 -0.34 0.28 -0.18 -2.43 1.11 0.61
H16 0.37 -0.63 0.04 -1.66 1.28 -0.97
H17 0.93 -0.30 1.39 0.06 0.22 2.16
H18 -0.07 0.11 -0.05 1.05 -2.02 2.48
H19 0.02 0.00 0.04 0.73 -3.77 0.76
H20 -0.02 0.01 -0.06 -0.59 -3.28 -1.27
H21 -0.02 0.15 0.03 -1.57 -1.03 -1.59